Geometry and vibrations (calculated, gas phase, Å, at the energy minimum)

C=CCC(=S)OCCC(C)=O, C8H12O2S:

Frequencies (harmonic, cm-1): 24, 41, 45, 53, 77, 126, 137, 180, 242, 272, 294, 372, 391, 445, 470, 539, 579, 606, 680, 768, 772, 859, 918, 941, 947, 958, 981, 1018, 1024, 1074, 1108, 1129, 1199, 1214, 1234, 1248, 1282, 1302, 1320, 1360, 1386, 1404, 1421, 1452, 1457, 1474, 1475, 1486, 1499, 1692, 1783, 3040, 3041, 3044, 3073, 3090, 3112, 3132, 3139, 3147, 3166, 3171, 3241
Zero-point energy: 491 kJ/mol
Entropy at 298.15 K (vibrations below 60 cm^-1 counted as 60): 481.2 J/(mol K)
Rotational constants (GHz): 1.429, 0.481, 0.403

23
C8H12O2S
H 0.702 0.298 -2.385
O 0.135 0.555 0.042
H -3.962 -2.126 0.441
O -2.911 0.125 -0.043
H 0.130 1.352 1.945
C 2.552 -0.138 -1.411
H -3.208 -2.203 2.059
H 4.577 -0.714 -1.422
C 1.482 0.828 -1.831
S 0.962 3.042 -0.238
C -2.474 -0.633 0.792
C 3.834 0.001 -1.743
H -1.260 1.782 0.934
H 1.898 1.608 -2.462
C -0.582 0.977 1.211
H -2.311 -2.749 0.652
H 4.169 0.835 -2.345
C 0.824 1.469 -0.637
H -1.766 -0.010 2.686
H 2.237 -0.976 -0.801
C -3.038 -2.013 0.999
C -1.331 -0.231 1.707
H -0.657 -1.077 1.852

FCc1ccc(-c2cccs2)[nH]1, C9H8FNS:

Frequencies (harmonic, cm-1): 31, 49, 92, 103, 148, 252, 306, 346, 419, 430, 495, 513, 583, 636, 650, 677, 704, 746, 763, 791, 832, 861, 864, 910, 912, 1002, 1002, 1026, 1050, 1064, 1080, 1103, 1226, 1254, 1261, 1287, 1318, 1378, 1401, 1447, 1464, 1475, 1510, 1528, 1590, 1647, 3061, 3128, 3205, 3225, 3246, 3257, 3260, 3665
Zero-point energy: 396 kJ/mol
Entropy at 298.15 K (vibrations below 60 cm^-1 counted as 60): 430.7 J/(mol K)
Rotational constants (GHz): 2.159, 0.409, 0.363

20
C9H8FNS
N -1.026 -0.008 -0.169
S 2.827 0.684 0.579
C 0.323 0.074 -0.397
C -0.783 0.381 -2.337
H 2.380 -1.095 3.670
H 0.255 -1.290 2.137
C 1.281 -0.064 0.682
H 4.268 0.314 2.510
C -3.186 0.167 -1.391
C 0.503 0.297 -1.746
H 1.455 0.370 -2.244
C 3.290 0.093 2.118
C 2.292 -0.635 2.699
H -3.523 0.350 -2.408
F -3.731 1.156 -0.568
H -3.594 -0.781 -1.038
C -1.711 0.196 -1.339
H -1.010 0.546 -3.376
H -1.447 -0.025 0.743
C 1.139 -0.729 1.875

C=C(C)/C=C/C(=C)Cl, C7H9Cl:

Frequencies (harmonic, cm-1): 59, 124, 130, 211, 220, 228, 349, 419, 455, 494, 547, 565, 680, 685, 725, 865, 873, 888, 915, 972, 984, 1007, 1044, 1068, 1244, 1278, 1324, 1352, 1413, 1424, 1451, 1491, 1506, 1627, 1665, 1682, 3035, 3097, 3134, 3147, 3164, 3171, 3178, 3239, 3267
Zero-point energy: 361 kJ/mol
Entropy at 298.15 K (vibrations below 60 cm^-1 counted as 60): 389.4 J/(mol K)
Rotational constants (GHz): 3.451, 0.834, 0.675

17
C7H9Cl
Cl 1.244 -1.812 2.501
C -1.051 1.146 -0.035
C -1.894 1.934 0.651
H 0.770 -0.650 -0.976
H -2.496 2.681 0.153
C 1.418 -1.685 0.777
H -1.544 2.045 -1.914
C 0.613 -0.686 0.096
H 2.858 -3.230 0.688
H 2.386 -2.426 -0.921
H -1.994 1.842 1.724
C 2.274 -2.500 0.151
H -0.401 0.098 1.753
C -0.898 1.263 -1.522
H 0.132 1.502 -1.790
H -1.154 0.326 -2.016
C -0.261 0.151 0.680

C=C(C)/C=C\C(=C)Cl, C7H9Cl:

Frequencies (harmonic, cm-1): 36, 57, 155, 211, 239, 270, 344, 405, 434, 458, 566, 645, 688, 723, 770, 806, 830, 906, 919, 942, 995, 1003, 1047, 1067, 1162, 1240, 1346, 1408, 1417, 1436, 1464, 1491, 1502, 1640, 1672, 1692, 3048, 3120, 3132, 3144, 3147, 3162, 3164, 3237, 3263
Zero-point energy: 361 kJ/mol
Entropy at 298.15 K (vibrations below 60 cm^-1 counted as 60): 390.9 J/(mol K)
Rotational constants (GHz): 3.458, 0.899, 0.856

17
C7H9Cl
C -1.970 -1.643 -0.250
C 1.366 1.522 1.257
H -1.977 -2.653 0.136
C 1.230 1.534 -0.066
C -0.927 0.447 -0.809
H -1.837 0.632 -1.368
H 0.336 -2.535 0.427
Cl 2.632 1.771 -1.077
H 1.260 -1.244 -0.353
H -0.255 2.322 -1.412
H 0.486 1.413 1.875
C -0.033 1.451 -0.807
H -2.895 -1.258 -0.659
C -0.856 -0.894 -0.223
C 0.427 -1.457 0.316
H 2.331 1.624 1.729
H 0.681 -1.032 1.285

N#CC#CCC(F)(F)F, C5H2F3N:

Frequencies (harmonic, cm-1): 52, 64, 149, 184, 318, 330, 353, 400, 503, 508, 539, 541, 659, 764, 855, 928, 1155, 1164, 1202, 1292, 1322, 1401, 1464, 2213, 2362, 3078, 3132
Zero-point energy: 161 kJ/mol
Entropy at 298.15 K (vibrations below 60 cm^-1 counted as 60): 384.8 J/(mol K)
Rotational constants (GHz): 4.847, 0.669, 0.658

11
C5H2F3N
F 1.821 0.731 -0.950
C 0.716 1.403 -0.634
H 0.754 0.923 1.427
H -0.819 1.454 0.822
C -0.685 -1.703 0.282
F 1.059 2.674 -0.415
C -0.351 -0.553 0.424
F -0.096 1.376 -1.689
N -1.384 -4.125 0.004
C -1.064 -3.016 0.128
C 0.049 0.835 0.602

N#CC[C@@H](O)[C@H](O)C(=O)O, C5H7NO4:

Frequencies (harmonic, cm-1): 52, 71, 93, 143, 167, 256, 281, 335, 372, 400, 439, 475, 521, 542, 567, 643, 664, 746, 881, 943, 955, 978, 1080, 1105, 1146, 1196, 1216, 1254, 1285, 1326, 1359, 1364, 1401, 1440, 1470, 1479, 1814, 2298, 3037, 3076, 3108, 3133, 3731, 3771, 3778
Zero-point energy: 337 kJ/mol
Entropy at 298.15 K (vibrations below 60 cm^-1 counted as 60): 417.2 J/(mol K)
Rotational constants (GHz): 2.118, 0.854, 0.793

17
C5H7NO4
O -1.926 -1.335 -1.033
O -0.022 1.656 -0.626
O -2.439 0.835 -1.311
H -0.094 -1.367 0.734
N 3.127 -1.408 -0.595
O -0.694 0.301 1.692
H 1.831 0.993 0.988
H -2.854 -1.430 -1.283
H 1.779 -0.397 2.079
C 0.124 -0.300 0.718
H -0.661 1.251 1.529
C 1.601 -0.070 1.057
H -0.824 2.050 -0.994
C -0.212 0.263 -0.662
C 2.479 -0.809 0.152
C -1.648 -0.030 -1.031
H 0.433 -0.201 -1.415